Distorted molecules: calculated forces (eV/Å, ±0.009) and positions (Å); atoms in the order of the SMILES, hydrogens last

## OC/C=N/Cc1cccs1

Energy above the relaxed shape: 7.372 eV

Forces:
O1 -1.454 -2.649 2.735
C2 -1.439 2.983 -1.310
C3 13.590 8.018 14.005
N4 -6.253 -5.375 -12.855
C5 -4.608 -2.483 -16.944
C6 7.680 -0.218 -1.254
C7 -7.163 0.652 2.778
C8 7.277 -0.769 -7.894
C9 0.545 1.872 3.299
S10 -3.021 -1.046 1.292
H11 0.843 0.872 -0.002
H12 0.094 0.383 -0.230
H13 -0.557 -1.228 -0.126
H14 -1.651 1.205 -1.251
H15 -0.697 2.271 3.120
H16 0.539 -3.684 11.545
H17 0.718 0.614 -1.575
H18 -5.559 -0.156 3.022
H19 1.116 -1.257 1.647

Positions:
O1 2.975 1.986 -0.979
C2 2.899 1.375 0.483
C3 1.653 0.362 0.686
N4 1.300 -0.136 -0.241
C5 0.426 -1.119 0.122
C6 -1.083 -0.743 -0.299
C7 -1.968 -0.815 0.614
C8 -3.291 -0.306 0.079
C9 -3.176 -0.139 -1.453
S10 -1.348 -0.060 -1.860
H11 2.308 1.370 -1.382
H12 2.629 2.209 1.138
H13 3.945 1.194 0.764
H14 1.871 -0.163 1.731
H15 0.691 -2.098 -0.772
H16 0.489 -1.351 0.978
H17 -1.989 -1.230 1.668
H18 -4.101 -0.367 0.583
H19 -3.864 0.424 -2.199

## CC(C)/C(CP(C)C)=N/O

Energy above the relaxed shape: 6.374 eV

Forces:
C1 -3.150 -2.017 -0.616
C2 -6.979 -2.048 0.686
C3 3.293 -0.450 -5.873
C4 -2.145 0.683 0.049
C5 -6.888 -4.288 6.418
P6 -1.251 0.638 -0.697
C7 10.488 -2.976 3.269
C8 4.229 2.077 3.510
N9 17.588 -10.228 -0.345
O10 -15.737 11.062 0.252
H11 0.508 1.101 0.458
H12 1.595 1.394 0.024
H13 1.552 -0.885 -0.417
H14 4.518 2.817 3.123
H15 -0.197 -2.313 2.272
H16 -0.533 -0.120 0.312
H17 -2.117 2.015 0.486
H18 6.890 2.200 -6.467
H19 0.396 0.145 -0.146
H20 -1.117 0.215 -0.606
H21 -1.444 0.604 0.183
H22 -7.105 2.117 -2.459
H23 -1.690 0.443 -0.027
H24 -0.978 -2.140 -0.156
H25 -1.714 -0.430 -2.719
H26 1.988 0.380 -0.518

Positions:
C1 0.870 -2.762 -0.266
C2 0.983 -1.341 -0.755
C3 1.180 -1.270 -2.177
C4 -0.316 -0.580 -0.381
C5 -0.166 0.992 -0.427
P6 0.536 1.442 1.247
C7 0.222 3.286 1.009
C8 -0.994 1.113 2.220
N9 -1.550 -1.165 -0.194
O10 -2.436 -0.465 -0.239
H11 0.583 -3.011 0.756
H12 -0.025 -3.362 -0.733
H13 1.723 -3.319 -0.491
H14 1.771 -0.933 -0.379
H15 1.339 -0.221 -2.801
H16 0.445 -1.769 -2.800
H17 2.172 -1.971 -2.430
H18 0.547 1.159 -0.977
H19 -1.124 1.477 -0.630
H20 1.116 3.524 0.390
H21 0.677 3.664 1.935
H22 -0.634 3.463 0.677
H23 -1.729 1.697 1.763
H24 -1.069 0.097 2.377
H25 -0.583 1.482 3.338
H26 -3.327 -0.879 0.017